# Enthalpies of isomers of C7H12N2O4 (computed, gas phase, 298.15 K, ±0.02 eV)

| isomer | ΔH relative to the lowest isomer listed (eV) |
| --- | --- |
| C=CCNC(=O)[C@H](CO)C[N+](=O)[O-] | 0.554 |
| CC(=O)N[C@H]1COCC[C@@H]1[N+](=O)[O-] | 0.008 |
| CC(=O)CCC(=O)N(C)C[N+](=O)[O-] | 0.000 |
| CC(C)(C)CC(=O)O/N=C/[N+](=O)[O-] | 2.042 |